## Calculated bond lengths and angles of O=C(N[C@@H]1CCC[C@@H]2CC[C@@H]2C1)c1ccccc1Cl (isolated molecules, atoms numbered as in the SMILES, hydrogens last)

bond	length (Å)
O1=C2	1.222
C2-N3	1.349
N3-C4	1.457
C4-C5	1.525
C5-C6	1.526
C6-C7	1.529
C7-C8	1.516
C8-C9	1.545
C9-C10	1.544
C10-C11	1.548
C11-C12	1.518
C2-C13	1.507
C13:C14	1.398
C14:C15	1.385
C15:C16	1.391
C16:C17	1.387
C17:C18	1.391
C18-Cl19	1.742
C12-C4	1.531
C18:C13	1.396
C11-C8	1.556

angle	value (degrees)
O1-C2-N3	122.8
O1-C2-C13	119.9
N3-C2-C13	117.2
C2-N3-C4	121.7
N3-C4-C5	107.0
N3-C4-C12	110.5
C5-C4-C12	115.3
C4-C5-C6	116.3
C5-C6-C7	113.8
C6-C7-C8	113.3
C7-C8-C9	118.5
C7-C8-C11	119.5
C9-C8-C11	89.0
C8-C9-C10	88.9